Electron affinities of radicals, computed (gas phase, 298.15 K, ±1.9 kJ/mol)

{"radical": "CC(=N)O[CH]S(C)=O", "anion": "CC(=N)O[CH-]S(C)=O", "electron_affinity_kj_per_mol": 183.4}
{"radical": "[CH2]S(=O)COC(C)=N", "anion": "[CH2-]S(=O)COC(C)=N", "electron_affinity_kj_per_mol": 192.9}
{"radical": "CC(=N)OCc1ccc([NH])cc1", "anion": "CC(=N)OCc1ccc([NH-])cc1", "electron_affinity_kj_per_mol": 179.1}